Enthalpies of homolysis of CC(C)CCC(C)C(=O)O (computed, isolated molecules, 298.15 K, machine-learned potential, ±2 kJ/mol)

bond	radicals formed	enthalpy of homolysis (kJ/mol)
C-C	[CH3] + C[CH]CCC(C)C(=O)O	368.7
C-C	C[CH]C + [CH2]CC(C)C(=O)O	366.2
C-C	[CH2]C(C)C + [CH2]C(C)C(=O)O	375.0
C-C	[CH2]CC(C)C + C[CH]C(=O)O	342.2
C-C	CC(C)CC[CH]C(=O)O + [CH3]	344.7
C-C	C[CH]CCC(C)C + O=[C]O	382.8
C-O	CC(C)CCC(C)[C]=O + [OH]	457.8
C-H	[CH2]C(C)CCC(C)C(=O)O + [H]	425.3
C-H	C[C](C)CCC(C)C(=O)O + [H]	404.8
C-H	CC(C)[CH]CC(C)C(=O)O + [H]	413.8
C-H	CC(C)C[CH]C(C)C(=O)O + [H]	416.7
C-H	C[C](CCC(C)C)C(=O)O + [H]	378.0
C-H	[CH2]C(CCC(C)C)C(=O)O + [H]	429.1
O-H	CC(C)CCC(C)C([O])=O + [H]	457.2